Calculated geometry (gas phase, Å, at the energy minimum)

NC[C@H](N)C(=O)NCO, C4H11N3O2

Rotational constants (GHz): 3.157, 0.871, 0.805

20
C4H11N3O2
H -1.75 0.40 -0.88
H 0.77 0.97 -3.48
C 0.20 0.11 -1.72
O -0.96 -1.68 0.43
H 0.79 -2.62 1.48
N 0.02 1.06 -2.81
H -0.84 0.86 -3.31
H -0.18 2.39 -0.93
H -0.01 -0.93 -1.99
H 1.12 -0.61 3.39
H 0.63 0.76 1.55
C -0.52 -0.54 0.54
N 0.19 -0.14 1.61
H -0.37 -1.52 3.04
O 1.35 -2.15 2.11
C -0.71 0.49 -0.55
H -1.12 2.26 0.39
C 0.55 -1.12 2.62
N -0.36 1.83 -0.11
H 1.23 0.17 -1.38

O[C@H](NCCOc1nc[nH]n1)[C@H]1CSc2ccccc21, C13H16N4O2S

Rotational constants (GHz): 0.467, 0.306, 0.259

36
C13H16N4O2S
C 0.93 -2.54 0.24
O -1.21 -0.74 1.48
N -2.61 0.45 -0.03
H -3.33 -0.25 0.04
H -0.56 0.57 0.02
N 0.93 2.70 0.39
H -1.46 2.81 -0.07
H -2.37 3.58 1.24
N 2.08 2.00 0.28
C -1.26 -0.83 -2.29
C -1.08 -1.30 -0.84
C 3.13 -2.11 -0.67
H 4.19 -2.27 -0.65
C -1.33 -0.18 0.18
H -2.05 -0.10 -2.39
H -1.76 -2.12 -0.62
C 2.15 1.04 1.21
C 0.35 2.09 1.41
H -1.44 -1.68 -2.94
C 2.31 -2.74 0.27
N 1.06 1.07 1.96
H -0.48 -0.30 1.94
C 1.20 -1.09 -1.66
H -3.88 1.95 0.61
C 0.37 -1.72 -0.73
C -1.90 2.65 0.91
C 2.58 -1.28 -1.64
H 2.74 -3.39 1.01
H 0.29 -3.01 0.98
C -2.92 1.53 0.91
O -0.86 2.38 1.88
H 2.73 2.21 -0.46
S 0.32 -0.07 -2.79
H -3.02 1.17 1.94
H 3.21 -0.81 -2.38
H 2.96 0.35 1.29

O[C@H](NCCOc1nc[nH]n1)[C@@H]1CSc2ccccc21, C13H16N4O2S

Rotational constants (GHz): 0.476, 0.284, 0.234

36
C13H16N4O2S
H 0.50 -0.57 0.99
H 0.58 -0.00 3.67
C -1.28 -1.53 1.20
H -1.87 2.88 0.07
H -0.05 -3.29 1.33
H -0.60 2.67 2.02
H 3.99 1.46 -1.54
O 0.26 0.86 3.38
O 0.18 -2.49 -0.49
H 2.13 2.45 2.20
C -0.59 0.57 2.28
H 1.78 0.91 -2.51
C -1.59 1.85 0.29
N -0.68 -1.59 -3.60
C -0.50 1.81 1.36
H -2.49 1.31 0.59
N -0.20 -0.69 1.70
C -1.87 -1.99 -3.13
C 0.82 1.84 0.63
H -1.48 -3.47 0.28
H -0.45 -1.23 -4.51
C -0.42 -2.21 -1.65
C 2.06 2.14 1.16
H -1.92 -1.82 2.04
C -0.69 -2.80 0.61
N 0.28 -1.72 -2.65
C 0.73 1.42 -0.70
C 3.20 2.01 0.38
H -1.62 0.47 2.62
C 3.10 1.57 -0.94
H -2.77 -1.97 -3.71
H -1.90 -1.05 0.44
H 4.17 2.25 0.79
N -1.75 -2.40 -1.88
C 1.86 1.27 -1.49
S -0.92 1.09 -1.22

C[C@H](COC(F)(F)F)OC(=O)CBr, C6H8BrF3O3

Rotational constants (GHz): 1.116, 0.209, 0.199

21
C6H8BrF3O3
H -0.62 -1.53 -1.93
O 1.36 -0.36 1.43
H 1.16 0.71 -0.85
F 0.84 -1.95 2.90
C 1.79 -1.12 2.45
H -0.28 0.01 -2.75
H -2.48 1.85 1.04
O -0.48 2.34 -1.40
F 2.14 -0.32 3.44
Br -3.87 1.25 -0.92
H 1.77 -1.64 -0.14
C 0.44 -0.09 -0.73
H -2.54 3.20 -0.15
F 2.84 -1.88 2.12
H 0.14 -1.78 0.55
C -2.41 2.14 0.00
C 0.93 -1.09 0.27
O -0.76 0.48 -0.16
H 1.02 -1.16 -2.49
C 0.12 -0.74 -2.06
C -1.11 1.69 -0.61

C=C(C)[P@H]C, C4H9P

Rotational constants (GHz): 5.778, 2.795, 2.320

14
C4H9P
H 0.77 1.62 -1.49
H -1.67 -1.49 -0.12
H 2.06 -1.55 -0.95
C 1.16 0.99 -0.69
H 0.44 -2.42 -0.69
H -1.16 1.54 1.35
H -0.87 -0.08 2.01
C -1.49 0.50 1.33
H 1.08 1.55 0.24
P -1.41 -0.13 -0.40
C 0.40 -0.30 -0.61
H 2.22 0.80 -0.88
H -2.53 0.47 1.66
C 0.99 -1.49 -0.75

C[C@](CCl)(C[C@@H](NN)c1cnccn1)c1cnoc1, C12H16ClN5O

Rotational constants (GHz): 0.424, 0.237, 0.192

35
C12H16ClN5O
C -1.66 -0.48 2.01
H -1.13 -1.16 2.67
C 0.01 -0.95 0.13
H 0.80 -0.16 2.36
C 0.85 0.31 0.39
H 0.49 -1.79 0.66
H -3.17 -2.23 0.50
H -4.30 0.24 0.56
H 3.62 0.08 0.57
N 4.19 0.42 -1.38
C -2.23 0.07 -0.34
C 3.74 0.70 -2.61
H 0.20 1.19 0.31
C -1.47 -0.89 0.54
N 1.46 0.73 -1.91
H 4.47 0.79 -3.40
N -3.95 1.31 -1.16
C -1.83 0.71 -1.47
C 1.91 0.46 -0.68
H -2.71 -0.51 2.28
H 1.12 2.05 2.53
H -1.31 0.54 2.17
N 1.89 1.53 2.11
H 0.05 -1.19 -0.93
H -0.89 0.77 -2.00
C 3.27 0.31 -0.42
N 1.47 0.23 1.71
C 2.38 0.85 -2.87
Cl -1.43 -3.56 1.32
C -3.58 0.50 -0.20
O -2.83 1.45 -1.97
H 2.61 1.42 2.82
H -1.95 -2.56 -0.74
C -2.11 -2.26 0.29
H 2.03 1.07 -3.86